# Enthalpies of isomers, computed (gas phase, 298.15 K)

## C10H14O2 (±0.2 kcal/mol)

| isomer | ΔH relative to the lowest isomer listed (kcal/mol) |
| --- | --- |
| OC[C@@H]1CC[C@@H](c2ccco2)C1 | 0.4 |
| OC[C@@H]1CC[C@H](c2ccco2)C1 | 0.0 |

## C15H16FN5OS (±0.3 kcal/mol)

| isomer | ΔH relative to the lowest isomer listed (kcal/mol) |
| --- | --- |
| O=C(Nc1cc2c(S)nnnc2cc1F)N[C@@H]1C[C@H]2CCC[C@@H]21 | 21.6 |
| O=C(Nc1cc2c(S)nnnc2cc1F)N[C@@H]1C[C@@H]2CCC[C@H]21 | 20.1 |
| O=C(Nc1cc2c(S)nnnc2cc1F)N[C@@H]1C[C@H]2CCC[C@H]21 | 2.7 |
| O=C(Nc1cc2c(S)nnnc2cc1F)N[C@@H]1C[C@@H]2CCC[C@@H]21 | 0.0 |

## C11H12S (±0.2 kcal/mol)

| isomer | ΔH relative to the lowest isomer listed (kcal/mol) |
| --- | --- |
| C/C=C/C=C\C=C/c1cccs1 | 4.4 |
| C/C=C/C=C/C=C\c1cccs1 | 2.8 |
| C/C=C/C=C\C=C\c1cccs1 | 1.3 |
| C/C=C/C=C/C=C/c1cccs1 | 0.0 |

## C11H13N (±0.5 kcal/mol)

| isomer | ΔH relative to the lowest isomer listed (kcal/mol) |
| --- | --- |
| Cc1ccc(C=C=CCN)cc1 | 42.8 |
| CC(C)[C@@H](C#N)c1ccccc1 | 8.4 |
| CC(C)(C#N)Cc1ccccc1 | 7.4 |
| CCc1ccc2c(C)c[nH]c2c1 | 0.0 |